# Conformers of O=C(O)C[C@H]1C=CCCC1, computed (isolated molecules, atoms numbered as in the SMILES, hydrogens last, ±0.1 kcal/mol)

{"conformer": "1", "shape": "O1-C2-O3-H11 -1°; O1-C2-C4-C5 -19°; C2-C4-C5-C6 169°", "delta_e_kcal_per_mol": 0.00}
{"conformer": "2", "shape": "O1-C2-O3-H11 -1°; O1-C2-C4-C5 -16°; C2-C4-C5-C6 166°", "delta_e_kcal_per_mol": 0.38}
{"conformer": "3", "shape": "O1-C2-O3-H11 1°; O1-C2-C4-C5 15°; C2-C4-C5-C6 64°", "delta_e_kcal_per_mol": 0.55}
{"conformer": "4", "shape": "O1-C2-O3-H11 2°; O1-C2-C4-C5 -78°; C2-C4-C5-C6 -56°", "delta_e_kcal_per_mol": 1.23}